## Conformers, computed (gas phase, atoms numbered as in the SMILES, hydrogens last, machine-learned potential, ±0.004 eV)

### O=C(O)c1cnc(/N=C/c2ccc3nocc3c2)c2onc(F)c12

conformer	shape	relative energy (eV)
1	O1-C2-O3-H25 0°; O1-C2-C4-C5 0°; N6-C7-N8-C9 -26°; N8-C9-C10-C11 0°	0.000
2	O1-C2-O3-H25 0°; O1-C2-C4-C5 -178°; N6-C7-N8-C9 -24°; N8-C9-C10-C11 1°	0.003
3	O1-C2-O3-H25 0°; O1-C2-C4-C5 3°; N6-C7-N8-C9 -26°; N8-C9-C10-C11 -180°	0.062
4	O1-C2-O3-H25 0°; O1-C2-C4-C5 -3°; N6-C7-N8-C9 1°; N8-C9-C10-C11 180°	0.067

### O=C(O)c1cnc(NO)c(Br)c1

conformer	shape	relative energy (eV)
1	O1-C2-O3-H13 0°; O1-C2-C4-C5 -179°; N6-C7-N8-O9 15°; C7-N8-O9-H16 -11°; hydrogen bond O9-H···N6 1.93 Å	0.000
2	O1-C2-O3-H13 0°; O1-C2-C4-C5 -179°; N6-C7-N8-O9 -127°; C7-N8-O9-H16 -114°	0.118
3	O1-C2-O3-H13 172°; O1-C2-C4-C5 163°; N6-C7-N8-O9 -15°; C7-N8-O9-H16 9°; hydrogen bond O9-H···N6 1.93 Å	0.292

### O=C(O)c1cnc(S(=O)(=O)CCOc2ccccc2)cn1

conformer	shape	relative energy (eV)
1	O1-C2-O3-H22 180°; O1-C2-C4-C5 1°; N6-C7-S8-O9 -165°; C7-S8-C11-C12 -45°; S8-C11-C12-O13 84°; hydrogen bond O3-H···N21 2.03 Å	0.000
2	O1-C2-O3-H22 0°; O1-C2-C4-C5 -168°; N6-C7-S8-O9 -59°; C7-S8-C11-C12 77°; S8-C11-C12-O13 -55°	0.046
3	O1-C2-O3-H22 0°; O1-C2-C4-C5 3°; N6-C7-S8-O9 -170°; C7-S8-C11-C12 -73°; S8-C11-C12-O13 67°	0.049
4	O1-C2-O3-H22 179°; O1-C2-C4-C5 -1°; N6-C7-S8-O9 -162°; C7-S8-C11-C12 -40°; S8-C11-C12-O13 -57°; hydrogen bond O3-H···N21 2.02 Å	0.066
5	O1-C2-O3-H22 180°; O1-C2-C4-C5 0°; N6-C7-S8-O9 -152°; C7-S8-C11-C12 -65°; S8-C11-C12-O13 -174°; hydrogen bond O3-H···N21 2.05 Å	0.074

### O=C(O)c1cnc2c(c1)C[C@H](Cc1ccccc1)CN2

conformer	shape	relative energy (eV)
1	O1-C2-O3-H21 0°; O1-C2-C4-C5 180°; C10-C11-C12-C13 -178°; C11-C12-C13-C14 -74°	0.000
2	O1-C2-O3-H21 0°; O1-C2-C4-C5 -178°; C10-C11-C12-C13 60°; C11-C12-C13-C14 76°	0.005
3	O1-C2-O3-H21 0°; O1-C2-C4-C5 -180°; C10-C11-C12-C13 179°; C11-C12-C13-C14 105°	0.020
4	O1-C2-O3-H21 0°; O1-C2-C4-C5 -180°; C10-C11-C12-C13 62°; C11-C12-C13-C14 -101°	0.029
5	O1-C2-O3-H21 0°; O1-C2-C4-C5 0°; C10-C11-C12-C13 177°; C11-C12-C13-C14 -71°	0.035

### O=C(O)c1cncc(CNB(O)O)n1

conformer	shape	relative energy (eV)
1	O1-C2-O3-H15 1°; O1-C2-C4-C5 0°; C7-C8-C9-N10 -107°; C8-C9-N10-B11 -77°; C9-N10-B11-O12 -167°; hydrogen bond O13-H···N14 2.00 Å	0.000
2	O1-C2-O3-H15 0°; O1-C2-C4-C5 -178°; C7-C8-C9-N10 -106°; C8-C9-N10-B11 -78°; C9-N10-B11-O12 -168°; hydrogen bond O13-H···N14 2.03 Å	0.041
3	O1-C2-O3-H15 -180°; O1-C2-C4-C5 1°; C7-C8-C9-N10 -120°; C8-C9-N10-B11 -96°; C9-N10-B11-O12 -5°; hydrogen bond O3-H···N14 1.99 Å	0.090
4	O1-C2-O3-H15 0°; O1-C2-C4-C5 -176°; C7-C8-C9-N10 -153°; C8-C9-N10-B11 -77°; C9-N10-B11-O12 -20°	0.265

### O=C(O)c1cncc(Cc2cccs2)n1

conformer	shape	relative energy (eV)
1	O1-C2-O3-H16 -180°; O1-C2-C4-C5 -1°; C7-C8-C9-C10 -73°; C8-C9-C10-C11 116°; hydrogen bond O3-H···N15 2.02 Å	0.000
2	O1-C2-O3-H16 180°; O1-C2-C4-C5 -1°; C7-C8-C9-C10 -100°; C8-C9-C10-C11 -94°; hydrogen bond O3-H···N15 2.01 Å	0.006
3	O1-C2-O3-H16 180°; O1-C2-C4-C5 -1°; C7-C8-C9-C10 -120°; C8-C9-C10-C11 -114°; hydrogen bond O3-H···N15 2.01 Å	0.006
4	O1-C2-O3-H16 180°; O1-C2-C4-C5 1°; C7-C8-C9-C10 83°; C8-C9-C10-C11 86°; hydrogen bond O3-H···N15 2.01 Å	0.012
5	O1-C2-O3-H16 -180°; O1-C2-C4-C5 0°; C7-C8-C9-C10 -43°; C8-C9-C10-C11 -70°; hydrogen bond O3-H···N15 2.01 Å	0.019